Bond lengths and angles (calculated, gas phase, atoms numbered as in the SMILES, hydrogens last)

CC(=O)OCC(=O)/C=C/CC#N

bond,length (Å)
C1-C2,1.495
C2=O3,1.202
C2-O4,1.355
O4-C5,1.411
C5-C6,1.516
C6=O7,1.209
C6-C8,1.486
C8=C9,1.333
C9-C10,1.500
C10-C11,1.462
C11#N12,1.155
C1-H13,1.088
C1-H14,1.087
C1-H15,1.084
C5-H16,1.091
C5-H17,1.089
C8-H18,1.084
C9-H19,1.083
C10-H20,1.091
C10-H21,1.091

angle,value (degrees)
C1-C2-O3,126.3
C1-C2-O4,110.8
O3-C2-O4,122.9
C2-O4-C5,114.1
O4-C5-C6,111.8
C5-C6-O7,122.0
C5-C6-C8,114.7
O7-C6-C8,123.3
C6-C8-C9,120.2
C8-C9-C10,125.4
C9-C10-C11,113.2
C10-C11-N12,178.3

COc1ccc(CC(=N)CO)cc1

bond,length (Å)
C1-O2,1.414
O2-C3,1.358
C3:C4,1.392
C4:C5,1.395
C5:C6,1.389
C6-C7,1.500
C7-C8,1.514
C8=N9,1.270
C8-C10,1.507
C10-O11,1.399
C6:C12,1.398
C12:C13,1.383
C13:C3,1.396
C1-H14,1.091
C1-H15,1.091
C1-H16,1.084
C4-H17,1.079
C5-H18,1.083
C7-H19,1.093
C7-H20,1.093
N9-H21,1.019
C10-H22,1.095
C10-H23,1.096
O11-H24,0.969
C12-H25,1.082
C13-H26,1.080

angle,value (degrees)
C1-O2-C3,117.0
O2-C3-C4,124.6
O2-C3-C13,115.7
C4-C3-C13,119.7
C3-C4-C5,119.4
C4-C5-C6,121.6
C5-C6-C7,121.1
C5-C6-C12,118.1
C7-C6-C12,120.8
C6-C7-C8,113.9
C7-C8-N9,126.7
C7-C8-C10,116.1
N9-C8-C10,117.2
C8-C10-O11,112.2

c1cc2c([nH]1)CC[C@@H]2/N=N/[C@@H]1CCCCS1

bond,length (Å)
C1:C2,1.376
C2:C3,1.422
C3:C4,1.363
C4:N5,1.363
C4-C6,1.490
C6-C7,1.553
C7-C8,1.553
C8-N9,1.470
N9=N10,1.238
N10-C11,1.461
C11-C12,1.523
C12-C13,1.525
C13-C14,1.524
C14-C15,1.521
C15-S16,1.812
N5:C1,1.381
S16-C11,1.817
C8-C3,1.495
C1-H17,1.075
C2-H18,1.076
N5-H19,1.002
C6-H20,1.090
C6-H21,1.092
C7-H22,1.090
C7-H23,1.088
C8-H24,1.093
C11-H25,1.095
C12-H26,1.092
C12-H27,1.092
C13-H28,1.091
C13-H29,1.095
C14-H30,1.092
C14-H31,1.092
C15-H32,1.089
C15-H33,1.093

angle,value (degrees)
C2-C1-N5,108.8
C1-C2-C3,106.0
C2-C3-C4,108.1
C2-C3-C8,141.0
C4-C3-C8,110.7
C3-C4-N5,108.6
C3-C4-C6,114.7
N5-C4-C6,136.5
C4-N5-C1,108.4
C4-C6-C7,100.3
C6-C7-C8,108.1
C7-C8-N9,109.1
C7-C8-C3,102.2
N9-C8-C3,111.3

c1cc2c([nH]1)CC[C@@H]2/N=N/[C@H]1CCCCS1

bond,length (Å)
C1:C2,1.375
C2:C3,1.423
C3:C4,1.365
C4:N5,1.362
C4-C6,1.491
C6-C7,1.553
C7-C8,1.549
C8-N9,1.477
N9=N10,1.239
N10-C11,1.465
C11-C12,1.520
C12-C13,1.525
C13-C14,1.524
C14-C15,1.521
C15-S16,1.809
N5:C1,1.381
S16-C11,1.817
C8-C3,1.495
C1-H17,1.075
C2-H18,1.076
N5-H19,1.002
C6-H20,1.090
C6-H21,1.092
C7-H22,1.089
C7-H23,1.089
C8-H24,1.091
C11-H25,1.093
C12-H26,1.091
C12-H27,1.093
C13-H28,1.094
C13-H29,1.091
C14-H30,1.092
C14-H31,1.092
C15-H32,1.092
C15-H33,1.089

angle,value (degrees)
C2-C1-N5,108.9
C1-C2-C3,106.0
C2-C3-C4,108.1
C2-C3-C8,141.0
C4-C3-C8,110.5
C3-C4-N5,108.6
C3-C4-C6,114.6
N5-C4-C6,136.6
C4-N5-C1,108.4
C4-C6-C7,100.1
C6-C7-C8,108.0
C7-C8-N9,109.3
C7-C8-C3,102.1
N9-C8-C3,108.6

O=C(Nc1ccc(CCO)cc1)n1cnnn1

bond,length (Å)
O1=C2,1.205
C2-N3,1.344
N3-C4,1.411
C4:C5,1.393
C5:C6,1.388
C6:C7,1.395
C7-C8,1.503
C8-C9,1.526
C9-O10,1.416
C7:C11,1.394
C11:C12,1.390
C2-N13,1.438
N13:C14,1.345
C14:N15,1.309
N15:N16,1.366
N16:N17,1.284
C12:C4,1.394
N17:N13,1.351
N3-H18,1.009
C5-H19,1.083
C6-H20,1.082
C8-H21,1.092
C8-H22,1.090
C9-H23,1.088
C9-H24,1.095
O10-H25,0.960
C11-H26,1.083
C12-H27,1.077
C14-H28,1.074

angle,value (degrees)
O1-C2-N3,129.7
O1-C2-N13,119.0
N3-C2-N13,111.2
C2-N3-C4,127.1
N3-C4-C5,116.8
N3-C4-C12,123.3
C5-C4-C12,119.9
C4-C5-C6,120.1
C5-C6-C7,121.0
C6-C7-C8,121.1
C6-C7-C11,117.9
C8-C7-C11,120.9
C7-C8-C9,111.6
C8-C9-O10,112.4

C[S@@](=O)[C@@H]1CC[C@@H](c2ccc(Cl)cc2)C1

bond,length (Å)
C1-S2,1.796
S2=O3,1.486
S2-C4,1.817
C4-C5,1.542
C5-C6,1.530
C6-C7,1.531
C7-C8,1.503
C8:C9,1.397
C9:C10,1.388
C10:C11,1.389
C11-Cl12,1.732
C11:C13,1.386
C13:C14,1.391
C7-C15,1.534
C15-C4,1.541
C14:C8,1.393
C1-H16,1.087
C1-H17,1.089
C1-H18,1.088
C4-H19,1.091
C5-H20,1.092
C5-H21,1.088
C6-H22,1.093
C6-H23,1.089
C7-H24,1.093
C9-H25,1.083
C10-H26,1.080
C13-H27,1.080
C14-H28,1.082
C15-H29,1.091
C15-H30,1.092

angle,value (degrees)
C1-S2-O3,106.5
C1-S2-C4,97.5
O3-S2-C4,106.8
S2-C4-C5,112.2
S2-C4-C15,108.3
C5-C4-C15,106.1
C4-C5-C6,105.1
C5-C6-C7,103.2
C6-C7-C8,115.6
C6-C7-C15,101.9
C8-C7-C15,114.5
C7-C8-C9,121.4
C7-C8-C14,120.5
C9-C8-C14,118.1